## Enthalpies of isomers, calculated (isolated molecules, 298.15 K)

### C10H9F3S (±0.2 kcal/mol)

{"isomer": "FC(F)(F)[C@@H]1C[C@H]1/C=C/c1cccs1", "enthalpy_above_the_lowest_of_these_kcal_per_mol": 0.0}
{"isomer": "FC(F)(F)[C@@H]1C[C@H]1/C=C\\c1cccs1", "enthalpy_above_the_lowest_of_these_kcal_per_mol": 0.8}
{"isomer": "FC(F)(F)[C@@H]1C[C@@H]1/C=C/c1cccs1", "enthalpy_above_the_lowest_of_these_kcal_per_mol": 2.0}
{"isomer": "FC(F)(F)[C@@H]1C[C@@H]1/C=C\\c1cccs1", "enthalpy_above_the_lowest_of_these_kcal_per_mol": 2.0}

### C10H16O2 (±0.2 kcal/mol)

{"isomer": "CO[C@@H]1C[C@@H](C2CC2)CCC1=O", "enthalpy_above_the_lowest_of_these_kcal_per_mol": 0.0}
{"isomer": "CO[C@@H]1C[C@H](C2CC2)CCC1=O", "enthalpy_above_the_lowest_of_these_kcal_per_mol": 0.5}

### C7H12O (±0.4 kcal/mol)

{"isomer": "CC(C)C/C=C/C=O", "enthalpy_above_the_lowest_of_these_kcal_per_mol": 0.0}
{"isomer": "C=CCC/C=C/CO", "enthalpy_above_the_lowest_of_these_kcal_per_mol": 18.7}
{"isomer": "C=C(C)C/C=C/OC", "enthalpy_above_the_lowest_of_these_kcal_per_mol": 21.5}
{"isomer": "C=C/C=C/CCOC", "enthalpy_above_the_lowest_of_these_kcal_per_mol": 23.6}
{"isomer": "C=CCC/C=C/OC", "enthalpy_above_the_lowest_of_these_kcal_per_mol": 25.0}
{"isomer": "CC/C=C/C[C@@H]1CO1", "enthalpy_above_the_lowest_of_these_kcal_per_mol": 27.2}

### C13H24N6Si (±0.3 kcal/mol)

{"isomer": "CN[C@@H]1C[C@H](/C=N/c2cnnnc2[Si](C)(C)C)CCN1", "enthalpy_above_the_lowest_of_these_kcal_per_mol": 0.0}
{"isomer": "CN[C@@H]1C[C@@H](/C=N/c2cnnnc2[Si](C)(C)C)CCN1", "enthalpy_above_the_lowest_of_these_kcal_per_mol": 0.1}
{"isomer": "CN[C@@H]1C[C@H](/C=N\\c2cnnnc2[Si](C)(C)C)CCN1", "enthalpy_above_the_lowest_of_these_kcal_per_mol": 2.0}
{"isomer": "CN[C@@H]1C[C@@H](/C=N\\c2cnnnc2[Si](C)(C)C)CCN1", "enthalpy_above_the_lowest_of_these_kcal_per_mol": 2.0}

### C9H14O2 (±0.5 kcal/mol)

{"isomer": "C=CC/C=C/[C@@H](O)CC(C)=O", "enthalpy_above_the_lowest_of_these_kcal_per_mol": 0.0}
{"isomer": "CC(=O)[C@@H](O)/C=C/C1CCC1", "enthalpy_above_the_lowest_of_these_kcal_per_mol": 4.3}
{"isomer": "C=CO[C@@H](C=O)/C=C/C(C)C", "enthalpy_above_the_lowest_of_these_kcal_per_mol": 13.7}
{"isomer": "C=CO[C@@H](/C=C\\C1CC1)CO", "enthalpy_above_the_lowest_of_these_kcal_per_mol": 30.3}

### C5H12OSi (±0.17 kcal/mol)

{"isomer": "OCC/C=C/C[SiH3]", "enthalpy_above_the_lowest_of_these_kcal_per_mol": 0.0}
{"isomer": "OCC/C=C\\C[SiH3]", "enthalpy_above_the_lowest_of_these_kcal_per_mol": 0.5}